# Calculated electron affinities of radicals (isolated molecules, 298.15 K, machine-learned potential, ±0.5 kcal/mol)

radical,anion,electron affinity (kcal/mol)
[C]#Cc1ccnc([N+](=O)[O-])n1,[C-]#Cc1ccnc([N+](=O)[O-])n1,97.7
[C]#Cc1nccc(C#N)n1,[C-]#Cc1nccc(C#N)n1,90.1
[C]#Cc1nccc(C(C)C)n1,[C-]#Cc1nccc(C(C)C)n1,79.8